## Conformers (computed, isolated molecules, atoms numbered as in the SMILES, hydrogens last, ±0.004 eV)

### C=C[C@@H]1C[C@H]2NCCCNC[C@@H]2N1

conformer: shape | energy above the lowest (eV)
1: C1-C2-C3-C4 -121° | 0.000
2: C1-C2-C3-C4 113° | 0.019
3: C1-C2-C3-C4 131° | 0.048
4: C1-C2-C3-C4 -132° | 0.058
5: C1-C2-C3-C4 -132° | 0.058

### CC(=O)[C@@H]1CNCN[C@@H]2CCCCSC[C@@H]21

1: C1-C2-C4-C5 -169° | 0.000
2: C1-C2-C4-C5 -147° | 0.057
3: C1-C2-C4-C5 -47° | 0.088
4: C1-C2-C4-C5 -171° | 0.097
5: C1-C2-C4-C5 -43° | 0.150